## Heats of reaction (calculated, isolated molecules, 298.15 K, from a machine-learned potential, ±3 kJ/mol)

reaction: reaction enthalpy (kJ/mol) | ΔG (kJ/mol) | log10 K
- C#CC1COC(=O)C1C1CO1 + methane, C ⇌ acetylene, C#C + CC1COC(=O)C1C1CO1: 20 | 19 | -3.3
- C#CC1COC(=O)C1C1CO1 + water, O ⇌ C#CC1COC(=O)C1C(O)CO: -109 | -61 | 10.7
- C#CC1COC(=O)C1C=C + hydrogen chloride, Cl ⇌ C#CC1COC(=O)C1CCCl: -67 | -23 | 4.0
- C#CC1COC(=O)C1C=C + hydrogen bromide, Br ⇌ C#CC1COC(=O)C1C(C)Br: -80 | -34 | 5.9
- C#CC1COC(=O)C1CC(C)=O + methylamine, CN ⇌ C#CC1COC(=O)C1CC(C)=NC + water, O: -3 | 2 | -0.4
- C#CC1COC(=O)C1CC(C)=O + hydrogen, [H][H] ⇌ C#CC1COC(=O)C1CC(C)O: -60 | -19 | 3.3
- C#CC1COC(=O)C1S(C)(=O)=O + hydrogen, [H][H] ⇌ C=CC1COC(=O)C1S(C)(=O)=O: -173 | -135 | 23.7
- C#CC1COC(=O)C1S(C)(=O)=O + chlorine, ClCl ⇌ C#CC1(Cl)COC(=O)C1S(C)(=O)=O + hydrogen chloride, Cl: -86 | -82 | 14.3
- C#CCC1C(=O)OCC1P(C)C + methane, C ⇌ acetylene, C#C + CCC1C(=O)OCC1P(C)C: 30 | 30 | -5.2
- C#CCC1C(=O)OCC1P(C)C + chlorine, ClCl ⇌ C#CCC1(Cl)C(=O)OCC1P(C)C + hydrogen chloride, Cl: -109 | -104 | 18.2
- C#CCC1COC(=O)C1CCl + water, O ⇌ C#CCC1COC(=O)C1CO + hydrogen chloride, Cl: 15 | 17 | -3.0
- C#CCC1COC(=O)C1CCl + chlorine, ClCl ⇌ C#CCC1COC(=O)C1(Cl)CCl + hydrogen chloride, Cl: -113 | -109 | 19.1
- C#CCC1COC(=O)C1NC(C)=O + chlorine, ClCl ⇌ C#CC(Cl)C1COC(=O)C1NC(C)=O + hydrogen chloride, Cl: -112 | -108 | 18.9
- C#CCC1COC(=O)C1NC(C)=O + methane, C ⇌ C#CCC1COC(=O)C1NC=O + ethane, CC: 39 | 38 | -6.7
- C#CCC1COC(=O)C1OC(C)=O + chlorine, ClCl ⇌ C#CC(Cl)C1COC(=O)C1OC(C)=O + hydrogen chloride, Cl: -110 | -106 | 18.6
- C#CCC1COC(=O)C1OC(C)=O + chlorine, ClCl ⇌ C#CCC1COC(=O)C1OC(=O)CCl + hydrogen chloride, Cl: -93 | -86 | 15.0
- C#CCC1COC(=O)C1c1ccc(C#N)cc1 + chlorine, ClCl ⇌ C#CCC1COC(=O)C1c1ccc(C#N)c(Cl)c1 + hydrogen chloride, Cl: -114 | -111 | 19.4
- C#CCC1COC(=O)C1c1ccc(C#N)cc1 + chlorine, ClCl ⇌ C#CCC1COC(=O)C1c1ccc(C#N)cc1Cl + hydrogen chloride, Cl: -116 | -112 | 19.7
- C#CCC1COC(=O)C1c1ccccc1 + nitric acid, O[N+](=O)[O-] ⇌ C#CCC1COC(=O)C1c1ccc([N+](=O)[O-])cc1 + water, O: -127 | -120 | 21.1
- C#CCC1COC(=O)C1c1ccccc1 + chlorine, ClCl ⇌ C#CCC1C(Cl)OC(=O)C1c1ccccc1 + hydrogen chloride, Cl: -129 | -126 | 22.0
- C=C(C)C1C(=O)OCC1CC + water, O ⇌ CCC1COC(=O)C1C(C)(C)O: -62 | -10 | 1.8
- C=C(C)C1C(=O)OCC1CC + methane, C ⇌ propene, C=CC + CCC1COC(=O)C1C: 21 | 12 | -2.1
- C=C(C)C1C(=O)OCC1[SiH3] + 1,3-butadiene, C=CC=C ⇌ CC1(C2C(=O)OCC2[SiH3])CC=CCC1: -158 | -90 | 15.8
- C=C(C)C1C(=O)OCC1[SiH3] + hydrogen chloride, Cl ⇌ CC(CCl)C1C(=O)OCC1[SiH3]: -58 | -11 | 1.9